Geometry (calculated, gas phase, Å, at the energy minimum)

26
C8H16O2
O 0.1687 1.2065 0.6218
H -0.3537 -3.6906 0.7865
H 1.5992 -2.7474 -0.4557
C -0.1640 -1.6347 0.1227
H -2.1591 2.0175 -0.3811
H 2.5696 3.0303 1.8726
O 1.7085 2.4425 -0.4613
H 0.2438 -1.3006 1.0797
H -1.3915 -3.2734 -0.5760
C 0.9964 -1.9176 -0.8242
C 1.7094 2.3748 1.9438
H -1.8034 -2.7184 1.0472
C -0.4049 0.8047 -0.6457
H -1.9074 -0.3817 0.2915
H 0.4115 0.7085 -1.3594
C -0.9750 -2.9020 0.3626
H 0.9125 2.8602 2.5030
H 1.6541 -1.0568 -0.9393
H -1.5165 -0.8536 -1.3553
C -1.0781 -0.5310 -0.4054
C -1.3691 1.8720 -1.1173
H -0.8479 2.8137 -1.2746
H 1.9748 1.4620 2.4726
C 1.2240 2.0364 0.5647
H -1.8251 1.5697 -2.0595
H 0.6232 -2.1911 -1.8138
SMILES: CC(=O)O[C@H](C)CC(C)C

21
C6H11NO3
C -1.8785 -0.3056 1.2593
H 1.4112 -3.2212 -1.0291
C 0.6039 -0.7172 1.0097
C -0.6793 -0.1968 0.3513
H -0.8548 -0.7331 -0.5804
C 0.3013 2.9231 -1.3481
H -1.7327 0.3051 2.1489
O 0.6047 -3.0996 1.3392
O -0.5409 1.2025 0.0073
O 0.8166 0.5976 -1.6789
H -2.7838 0.0198 0.7516
H -1.9965 -1.3433 1.5684
C 0.2377 1.4562 -1.0523
H -0.7044 3.3222 -1.4561
C 0.8487 -2.1579 0.6082
H 0.7739 3.4388 -0.5145
H 0.8729 3.0837 -2.2548
H 1.4482 -0.1111 0.6881
H 0.5233 -0.6707 2.0929
N 1.3440 -2.2951 -0.6488
H 1.3844 -1.4975 -1.2620
SMILES: CC(=O)O[C@H](C)CC(N)=O

24
C8H14O2
C -1.3775 0.8124 -1.8463
H -2.4582 1.9267 2.9930
H -3.1994 0.5509 2.1425
C 0.3263 -0.8330 -0.9715
C 1.3308 -1.1499 0.1023
H 2.8894 0.1434 -0.7983
H 2.6352 -2.3045 -1.2641
H 2.9035 -2.6746 0.4972
O -1.1627 0.2667 0.4992
H 0.8413 -0.7484 -1.9322
C -0.4200 0.4630 -0.7279
H 0.9151 -1.2944 1.0896
C -1.4911 1.3760 1.1836
O -1.2019 2.4930 0.8368
H -1.6969 0.3141 3.0207
H -0.8239 0.9783 -2.7700
H -0.4004 -1.6438 -1.0679
C 2.5337 -1.9783 -0.2393
H -1.9277 1.7196 -1.6091
C -2.2615 1.0261 2.4229
H 3.1595 -0.2132 0.9653
H 0.2822 1.2797 -0.5606
H -2.0824 -0.0034 -2.0067
C 2.6866 -0.5065 0.0410
SMILES: CC(=O)O[C@H](C)CC1CC1

23
C7H12O4
O -0.8580 2.7404 0.2924
H 1.6485 1.0543 -2.5782
H 0.8656 -0.4715 -3.0042
C 1.3965 0.0588 -2.2166
C 1.2665 0.8720 0.1562
O 0.2324 -1.1903 -0.5716
O -1.8656 -0.5932 -0.0004
C 0.5404 0.1682 -0.9763
H 0.0548 0.0994 1.7941
H 1.0485 1.4684 2.2175
C -1.0116 -1.4345 -0.1247
H 2.3199 -0.4764 -1.9978
O -1.6000 1.9122 2.2358
C -0.7231 1.9826 1.2179
H -0.5375 -3.1308 1.0609
C -1.1770 -2.8867 0.2142
H 1.5752 1.8525 -0.2072
H -2.3078 2.5340 2.0265
H -2.2123 -3.0823 0.4680
H -0.3969 0.6754 -1.1925
H -0.8644 -3.5046 -0.6238
C 0.4370 1.0465 1.4172
H 2.1689 0.3052 0.3927
SMILES: CC(=O)O[C@H](C)CCC(=O)O

24
C7H14O3
H -0.2174 2.0972 3.3409
H 0.8499 1.8800 -0.9437
H -0.1615 0.6560 -2.9393
H -1.8960 -1.0631 0.5288
O 2.1325 0.2990 -0.5296
C 1.2864 0.9969 -1.4263
H 1.9398 1.3520 -2.2211
H -1.8225 -0.5740 -1.7761
H -0.2437 -2.8588 0.7779
O -0.0907 -0.2552 1.0752
C -1.0593 -0.0835 -1.1666
H 0.6119 -0.8019 -2.3605
O -1.8634 0.9713 1.7290
H -1.4820 0.8780 -0.8691
H 1.5949 0.0410 0.2254
H -0.8091 -2.8346 -0.8966
H 0.7750 0.6161 3.3543
C -0.2527 -2.2791 -0.1426
H 1.0685 1.8470 2.1349
C -0.9100 -0.9371 0.0854
C 0.1788 0.1456 -2.0349
C -0.6948 0.7029 1.8143
C 0.2931 1.3636 2.7281
H 0.7724 -2.1591 -0.4879
SMILES: CC(=O)O[C@H](C)CCCO

23
C6H12O4S
C -1.3203 -0.3549 -1.1913
H -0.7052 -0.5954 1.1376
O -1.2662 -1.4951 -0.8061
O 3.3517 0.1611 0.1285
H -2.2990 0.9601 -2.5589
C -1.2598 1.3477 1.8741
H -0.8897 1.1890 2.8858
H 2.4392 -2.4688 -0.2515
H 2.0232 -1.9601 1.4047
C 1.7560 -1.8776 0.3544
H -1.1171 2.3941 1.6087
H -2.1376 -0.7345 -3.1101
H -0.7257 0.3452 -3.0706
H 1.3762 0.6500 1.9000
O -1.0597 0.7144 -0.4054
H 0.7270 -2.1693 0.1617
C -0.5278 0.4515 0.8981
O 1.5158 -0.0946 -1.5194
S 2.0014 -0.2133 -0.1744
H 1.1405 1.7836 0.5606
C 0.9623 0.7608 0.8978
H -2.3241 1.1249 1.8542
C -1.6609 0.0810 -2.5783
SMILES: CC(=O)O[C@H](C)CS(C)(=O)=O